Reaction energies, calculated (isolated molecules, 298.15 K, ±0.7 kcal/mol)

reaction                                               type                                               reaction enthalpy (kcal/mol)
COC1C(Cl)CCC1C(F)(F)F + Cl → COC1CCCC1C(F)(F)F + ClCl  reverse of the chlorination of a saturated carbon  29.6
COC1CCCC1C + FC(F)F → COC1CCCC1C(F)(F)F + C            reverse of the exchange of groups with methane     -10.5